# Conformers, calculated (isolated molecules, atoms numbered as in the SMILES, hydrogens last, from a machine-learned potential, ±0.4 kJ/mol)

## COC(=O)N(C(=O)[C@H]1CSC[C@]2(Br)SC[C@@H]12)c1cnccn1

conformer: shape | ΔE (kJ/mol)
1: C1-O2-C3-O4 7°; O2-C3-N5-C6 -175°; C3-N5-C6-O7 -137°; N5-C6-C8-C9 30°; C3-N5-C17-C18 -130°; C6 on C8 axial; Br13 on C12 axial; S14 on C12 equatorial; C15 on C16 equatorial | 0.0
2: C1-O2-C3-O4 -6°; O2-C3-N5-C6 -27°; C3-N5-C6-O7 -34°; N5-C6-C8-C9 176°; C3-N5-C17-C18 -47° | 5.1
3: C1-O2-C3-O4 6°; O2-C3-N5-C6 30°; C3-N5-C6-O7 31°; N5-C6-C8-C9 14°; C3-N5-C17-C18 49° | 5.1
4: C1-O2-C3-O4 -8°; O2-C3-N5-C6 -33°; C3-N5-C6-O7 -26°; N5-C6-C8-C9 -177°; C3-N5-C17-C18 -48° | 5.5

## COC(=O)N(C(=O)[C@H]1CSC[C@@]2(Br)SC[C@H]12)c1cnccn1

1: C1-O2-C3-O4 -1°; O2-C3-N5-C6 173°; C3-N5-C6-O7 164°; N5-C6-C8-C9 171°; C3-N5-C17-C18 -81°; C6 on C8 equatorial; Br13 on C12 axial; S14 on C12 equatorial; C15 on C16 equatorial | 0.0
2: C1-O2-C3-O4 -7°; O2-C3-N5-C6 -31°; C3-N5-C6-O7 -27°; N5-C6-C8-C9 134°; C3-N5-C17-C18 -45°; C6 on C8 equatorial; Br13 on C12 axial; S14 on C12 equatorial; C15 on C16 equatorial | 4.4
3: C1-O2-C3-O4 7°; O2-C3-N5-C6 11°; C3-N5-C6-O7 -141°; N5-C6-C8-C9 111°; C3-N5-C17-C18 46°; C6 on C8 equatorial; Br13 on C12 axial; S14 on C12 equatorial; C15 on C16 equatorial | 4.8
4: C1-O2-C3-O4 -3°; O2-C3-N5-C6 -20°; C3-N5-C6-O7 167°; N5-C6-C8-C9 176°; C3-N5-C17-C18 116°; C6 on C8 equatorial; Br13 on C12 axial; S14 on C12 equatorial; C15 on C16 equatorial | 5.9
5: C1-O2-C3-O4 5°; O2-C3-N5-C6 24°; C3-N5-C6-O7 20°; N5-C6-C8-C9 67°; C3-N5-C17-C18 57°; C6 on C8 equatorial; Br13 on C12 axial; S14 on C12 equatorial; C15 on C16 equatorial | 8.4

## C=C[C@H](C=O)/C=C/N

1: C1-C2-C3-C4 141°; C2-C3-C4-O5 -5°; C2-C3-C6-C7 -124°; C6-C7-N8-H16 -148° | 0.0
2: C1-C2-C3-C4 125°; C2-C3-C4-O5 105°; C2-C3-C6-C7 -122°; C6-C7-N8-H16 19° | 1.4
3: C1-C2-C3-C4 -13°; C2-C3-C4-O5 123°; C2-C3-C6-C7 25°; C6-C7-N8-H16 -153° | 2.9
4: C1-C2-C3-C4 -16°; C2-C3-C4-O5 114°; C2-C3-C6-C7 -126°; C6-C7-N8-H16 20° | 3.8
5: C1-C2-C3-C4 -113°; C2-C3-C4-O5 120°; C2-C3-C6-C7 -128°; C6-C7-N8-H16 151° | 4.1

17
C=C[C@H](C=O)/C=C/N conformer 1, 0.0 kJ/mol
C 1.089 0.630 2.054
C 0.805 -0.591 1.608
C 0.030 -0.881 0.354
C 0.597 -2.079 -0.389
O 1.596 -2.679 -0.078
C -0.064 0.266 -0.608
C -1.228 0.750 -1.058
N -1.383 1.719 -2.042
H 1.642 0.769 2.971
H 0.778 1.515 1.516
H 1.142 -1.458 2.162
H -0.993 -1.180 0.619
H 0.016 -2.367 -1.284
H 0.872 0.684 -0.965
H -2.161 0.339 -0.691
H -2.186 2.312 -1.925
H -0.553 2.251 -2.246

17
C=C[C@H](C=O)/C=C/N conformer 2, 1.4 kJ/mol
C 0.344 0.887 2.213
C -0.070 -0.326 1.853
C -0.255 -0.795 0.429
C 0.563 -2.063 0.258
O 0.098 -3.174 0.212
C 0.158 0.200 -0.610
C -0.683 0.663 -1.541
N -0.392 1.641 -2.486
H 0.448 1.149 3.255
H 0.567 1.649 1.479
H -0.298 -1.062 2.617
H -1.299 -1.084 0.285
H 1.655 -1.901 0.183
H 1.187 0.546 -0.594
H -1.712 0.325 -1.555
H 0.590 1.791 -2.649
H -0.902 1.555 -3.348

17
C=C[C@H](C=O)/C=C/N conformer 3, 2.9 kJ/mol
C -0.958 2.080 1.080
C 0.069 1.251 0.902
C 0.576 0.757 -0.425
C -0.403 1.061 -1.541
O -0.140 1.693 -2.534
C 0.820 -0.731 -0.449
C 0.197 -1.596 0.360
N 0.416 -2.968 0.397
H -1.240 2.406 2.070
H -1.537 2.470 0.253
H 0.620 0.894 1.765
H 1.506 1.276 -0.667
H -1.403 0.611 -1.397
H 1.504 -1.098 -1.206
H -0.494 -1.237 1.113
H -0.368 -3.512 0.712
H 0.834 -3.356 -0.432

17
C=C[C@H](C=O)/C=C/N conformer 4, 3.8 kJ/mol
C -1.497 1.946 -1.479
C -0.415 1.451 -0.880
C -0.145 -0.014 -0.640
C -1.406 -0.828 -0.813
O -1.583 -1.642 -1.685
C 0.392 -0.254 0.745
C 1.535 -0.912 0.971
N 2.137 -1.100 2.208
H -2.286 1.312 -1.860
H -1.615 3.011 -1.617
H 0.354 2.124 -0.520
H 0.577 -0.377 -1.375
H -2.185 -0.638 -0.051
H -0.186 0.135 1.578
H 2.109 -1.293 0.135
H 1.526 -0.982 3.000
H 2.688 -1.937 2.284